Bond dissociation enthalpies of CC(C)(C)c1cnc(C#N)cn1 (calculated, isolated molecules, 298.15 K, from a machine-learned potential, ±0.5 kcal/mol)

bond: radicals formed, bond dissociation enthalpy (kcal/mol)
C-C: [CH3] (methyl radical) + C[C](C)c1cnc(C#N)cn1, 74.2
C-C: C[C](C)C (tert-butyl radical) + N#Cc1cn[c]cn1, 98.2
C-C: CC(C)(C)c1cn[c]cn1 + [C]#N, 125.6
C-H: [CH2]C(C)(C)c1cnc(C#N)cn1 + [H] (hydrogen atom), 102.6
C-H: CC(C)(C)c1[c]nc(C#N)cn1 + [H] (hydrogen atom), 107.0
C-H: CC(C)(C)c1cnc(C#N)[c]n1 + [H] (hydrogen atom), 107.8